Calculated geometry (gas phase, Å, at the energy minimum):

CC[C@H](O)[C@@H](O)[N+](=O)[O-], C4H9NO4

Rotational constants (GHz): 2.967, 0.984, 0.963

18
CC[C@H](O)[C@@H](O)[N+](=O)[O-] C4H9NO4
C 1.751 -0.087 -1.772
C 0.576 0.589 -1.081
C 0.164 -0.131 0.187
O -0.229 -1.448 -0.164
C -1.026 0.577 0.846
O -2.202 0.349 0.189
N -1.101 0.033 2.274
O -0.666 0.737 3.166
O -1.531 -1.105 2.407
H 1.497 -1.106 -2.055
H 2.032 0.459 -2.670
H 2.620 -0.125 -1.115
H 0.834 1.616 -0.816
H -0.285 0.634 -1.749
H 1.001 -0.150 0.893
H -0.418 -1.935 0.646
H -0.864 1.642 0.977
H -2.153 -0.550 -0.163

C=C[C@H](OC/C=C/S)C(C)C, C9H16OS

Rotational constants (GHz): 1.422, 0.451, 0.414

27
C=C[C@H](OC/C=C/S)C(C)C C9H16OS
C 2.074 1.566 -0.885
C 1.078 0.784 -1.299
C -0.051 0.347 -0.413
O -0.217 -1.067 -0.470
C 0.845 -1.791 0.134
C 0.875 -1.623 1.621
C 1.927 -1.110 2.262
S 2.108 -0.860 3.985
C -1.393 0.976 -0.793
C -2.451 0.627 0.247
C -1.853 0.574 -2.189
H 2.118 1.916 0.139
H 2.860 1.885 -1.555
H 1.052 0.428 -2.323
H 0.183 0.645 0.616
H 1.808 -1.497 -0.294
H 0.657 -2.832 -0.128
H -0.012 -1.924 2.167
H 2.803 -0.793 1.708
H 0.911 -1.342 4.338
H -1.229 2.057 -0.774
H -2.133 0.924 1.247
H -3.389 1.136 0.025
H -2.637 -0.446 0.255
H -1.974 -0.506 -2.251
H -2.813 1.039 -2.415
H -1.146 0.884 -2.957